# Reaction enthalpies from bond strengths, calculated (isolated molecules, 298.15 K, bond dissociation enthalpies in kJ/mol, ±2 kJ/mol)

C#CC1CCN(C(=O)O)C(=O)C1 + hydrogen peroxide (OO) → C#CC1CCN(O)C(=O)C1 + O=C(O)O: ΔH -119.0 kJ/mol
  broken: N-C in C#CC1CCN(C(=O)O)C(=O)C1 438.2, O-O in hydrogen peroxide (OO) 209.5
  formed: N-O in C#CC1CCN(O)C(=O)C1 301.5, C-O in O=C(O)O 465.2

CCC(=O)C[N+](=O)[O-] + hydrogen fluoride (F) → fluoromethane (CF) + CC(=O)C[N+](=O)[O-]: ΔH 60.1 kJ/mol
  broken: C-C in CCC(=O)C[N+](=O)[O-] 353.8, F-H in hydrogen fluoride (F) 570.3
  formed: C-F in fluoromethane (CF) 461.5, C-H in CC(=O)C[N+](=O)[O-] 402.5

COC(=O)C1NC1c1ccc(F)cc1 + methane (C) → COC(=O)C1NC1c1ccc(C)cc1 + hydrogen fluoride (F): ΔH -34.9 kJ/mol
  broken: C-F in COC(=O)C1NC1c1ccc(F)cc1 530.0, C-H in methane (C) 438.0
  formed: C-C in COC(=O)C1NC1c1ccc(C)cc1 432.6, F-H in hydrogen fluoride (F) 570.3

C#CCC1C=CC(P(C)C)C=C1 + chloromethane (CCl) → methane (C) + C#CCC1(Cl)C=CC(P(C)C)C=C1: ΔH -33.7 kJ/mol
  broken: H-C in C#CCC1C=CC(P(C)C)C=C1 312.0, C-Cl in chloromethane (CCl) 349.7
  formed: H-C in methane (C) 438.0, C-Cl in C#CCC1(Cl)C=CC(P(C)C)C=C1 257.4